Computed conformers (gas phase, atoms numbered as in the SMILES, hydrogens last, ±0.1 kcal/mol)

**CC(=O)[C@H]1CC[C@H]([N+](=O)[O-])C1=O**

conformer: shape | relative energy (kcal/mol)
- 1: C1-C2-C4-C5 166°; C6-C7-N8-O9 96° | 0.00
- 2: C1-C2-C4-C5 165°; C6-C7-N8-O9 -48° | 0.55
- 3: C1-C2-C4-C5 166°; C6-C7-N8-O9 -52° | 0.59

**CC(=O)[C@H]1CC[C@@H]([N+](=O)[O-])C1=O**

- 1: C1-C2-C4-C5 174°; C6-C7-N8-O9 -121° | 0.00
- 2: C1-C2-C4-C5 -173°; C6-C7-N8-O9 66° | 0.18
- 3: C1-C2-C4-C5 -170°; C6-C7-N8-O9 -80° | 1.15
- 4: C1-C2-C4-C5 -84°; C6-C7-N8-O9 -113° | 2.00

**CC(=O)[C@H]1CC[C@@H](c2ccc(F)cc2)C1=O**

- 1: C1-C2-C4-C5 165°; C6-C7-C8-C9 -121° | 0.00
- 2: C1-C2-C4-C5 166°; C6-C7-C8-C9 -123° | 0.01
- 3: C1-C2-C4-C5 168°; C6-C7-C8-C9 5° | 0.48
- 4: C1-C2-C4-C5 161°; C6-C7-C8-C9 -98° | 1.30

**CC(=O)C[C@H]1CC[C@H](C(=O)O)C1=O**

- 1: C1-C2-C4-C5 -180°; C2-C4-C5-C6 -66°; C7-C8-C9-O10 -31°; C8-C9-O11-H25 176° | 0.00
- 2: C1-C2-C4-C5 -175°; C2-C4-C5-C6 73°; C7-C8-C9-O10 21°; C8-C9-O11-H25 11°; hydrogen bond O11-H···O13 1.86 Å | 0.48
- 3: C1-C2-C4-C5 -179°; C2-C4-C5-C6 -66°; C7-C8-C9-O10 124°; C8-C9-O11-H25 -178° | 0.91
- 4: C1-C2-C4-C5 -178°; C2-C4-C5-C6 74°; C7-C8-C9-O10 -33°; C8-C9-O11-H25 176° | 1.14
- 5: C1-C2-C4-C5 169°; C2-C4-C5-C6 -63°; C7-C8-C9-O10 12°; C8-C9-O11-H25 10°; hydrogen bond O11-H···O13 1.97 Å | 1.83